# Bond lengths and angles (computed, isolated molecules, atoms numbered as in the SMILES, hydrogens last)

## [SiH3][C@@H]1N[C@H]1C1CCC1

bond     length (Å)
Si1-C2   1.854
C2-N3    1.491
N3-C4    1.462
C4-C5    1.498
C5-C6    1.547
C6-C7    1.544
C7-C8    1.545
C4-C2    1.490
C8-C5    1.545
Si1-H9   1.480
Si1-H10  1.476
Si1-H11  1.477
C2-H12   1.085
N3-H13   1.015
C4-H14   1.086
C5-H15   1.092
C6-H16   1.090
C6-H17   1.088
C7-H18   1.087
C7-H19   1.089
C8-H20   1.088
C8-H21   1.089

angle      value (degrees)
Si1-C2-N3  119.7
Si1-C2-C4  119.4
N3-C2-C4   58.7
C2-N3-C4   60.6
N3-C4-C5   116.3
N3-C4-C2   60.7
C5-C4-C2   121.4
C4-C5-C6   118.0
C4-C5-C8   119.1
C6-C5-C8   88.2
C5-C6-C7   88.2
C6-C7-C8   88.3
C7-C8-C5   88.3

## CS[C@@H]1C[C@@H](/C=N/O)CCCN1

bond     length (Å)
C1-S2    1.799
S2-C3    1.842
C3-C4    1.527
C4-C5    1.538
C5-C6    1.496
C6=N7    1.272
N7-O8    1.407
C5-C9    1.542
C9-C10   1.528
C10-C11  1.524
C11-N12  1.457
N12-C3   1.444
C1-H13   1.087
C1-H14   1.089
C1-H15   1.089
C3-H16   1.091
C4-H17   1.091
C4-H18   1.092
C5-H19   1.091
C6-H20   1.090
O8-H21   0.959
C9-H22   1.092
C9-H23   1.091
C10-H24  1.093
C10-H25  1.092
C11-H26  1.090
C11-H27  1.099
N12-H28  1.010

angle        value (degrees)
C1-S2-C3     98.4
S2-C3-C4     108.8
S2-C3-N12    116.8
C4-C3-N12    112.2
C3-C4-C5     118.2
C4-C5-C6     107.2
C4-C5-C9     115.9
C6-C5-C9     110.0
C5-C6-N7     120.2
C6-N7-O8     110.6
C5-C9-C10    116.4
C9-C10-C11   113.4
C10-C11-N12  113.4
C11-N12-C3   118.2

## CS[C@@H]1C[C@@H](/C=N\O)CCCN1

bond     length (Å)
C1-S2    1.798
S2-C3    1.819
C3-C4    1.535
C4-C5    1.537
C5-C6    1.499
C6=N7    1.276
N7-O8    1.407
C5-C9    1.534
C9-C10   1.526
C10-C11  1.526
C11-N12  1.456
N12-C3   1.445
C1-H13   1.087
C1-H14   1.087
C1-H15   1.089
C3-H16   1.093
C4-H17   1.092
C4-H18   1.093
C5-H19   1.091
C6-H20   1.085
O8-H21   0.959
C9-H22   1.092
C9-H23   1.095
C10-H24  1.093
C10-H25  1.094
C11-H26  1.093
C11-H27  1.091
N12-H28  1.011

angle        value (degrees)
C1-S2-C3     99.1
S2-C3-C4     105.6
S2-C3-N12    111.0
C4-C3-N12    117.6
C3-C4-C5     114.7
C4-C5-C6     107.9
C4-C5-C9     114.5
C6-C5-C9     110.7
C5-C6-N7     127.3
C6-N7-O8     111.1
C5-C9-C10    112.5
C9-C10-C11   114.9
C10-C11-N12  117.2
C11-N12-C3   115.3

## CS[C@@H]1C[C@H](/C=N/O)CCCN1

bond     length (Å)
C1-S2    1.800
S2-C3    1.843
C3-C4    1.529
C4-C5    1.538
C5-C6    1.495
C6=N7    1.272
N7-O8    1.407
C5-C9    1.536
C9-C10   1.525
C10-C11  1.522
C11-N12  1.460
N12-C3   1.437
C1-H13   1.089
C1-H14   1.087
C1-H15   1.089
C3-H16   1.091
C4-H17   1.090
C4-H18   1.094
C5-H19   1.091
C6-H20   1.090
O8-H21   0.959
C9-H22   1.095
C9-H23   1.092
C10-H24  1.093
C10-H25  1.092
C11-H26  1.096
C11-H27  1.090
N12-H28  1.008

angle        value (degrees)
C1-S2-C3     99.1
S2-C3-C4     105.4
S2-C3-N12    115.8
C4-C3-N12    112.8
C3-C4-C5     114.7
C4-C5-C6     108.8
C4-C5-C9     111.7
C6-C5-C9     108.6
C5-C6-N7     120.1
C6-N7-O8     110.5
C5-C9-C10    115.6
C9-C10-C11   114.9
C10-C11-N12  110.5
C11-N12-C3   116.8